## Geometry and vibrations of C#C[C@@H]1[C@@H](NN)[C@@](F)(N(C)C)N[C@@]1(O[C@@H](F)c1nnn[nH]1)C(N)=O, C11H17F2N9O2, computed (isolated molecules, Å, at the energy minimum)

41
C#C[C@@H]1[C@@H](NN)[C@@](F)(N(C)C)N[C@@]1(O[C@@H](F)c1nnn[nH]1)C(N)=O
C -2.805 1.766 -0.808
C -2.050 0.828 -0.889
C -1.215 -0.364 -0.965
C -1.223 -1.208 0.345
N -1.199 -2.639 0.121
N -2.379 -3.152 -0.485
C 0.078 -0.738 1.010
F -0.219 0.589 1.447
N 0.599 -1.527 2.040
C 1.803 -0.970 2.655
C -0.380 -1.906 3.052
N 1.023 -0.562 -0.063
C 0.316 -0.080 -1.210
O 0.445 1.329 -1.397
C 1.629 1.950 -1.048
F 2.409 2.123 -2.169
C 1.250 3.281 -0.487
N 2.010 4.331 -0.296
N 1.200 5.257 0.285
N 0.005 4.792 0.449
N 0.021 3.544 -0.032
C 0.784 -0.865 -2.446
N 0.879 -0.163 -3.582
O 0.971 -2.067 -2.345
H -3.474 2.590 -0.751
H -1.586 -0.981 -1.786
H -2.090 -0.962 0.954
H -0.423 -2.897 -0.477
H -3.065 -3.287 0.245
H -2.774 -2.501 -1.159
H 1.581 -0.086 3.261
H 2.524 -0.697 1.891
H 2.242 -1.732 3.294
H -1.194 -2.451 2.586
H -0.766 -1.038 3.597
H 0.109 -2.569 3.762
H 1.482 -1.441 -0.274
H 2.196 1.353 -0.339
H -0.794 2.946 -0.034
H 0.872 0.841 -3.552
H 1.209 -0.636 -4.404

Harmonic vibrations (cm^-1): 16, 28, 47, 57, 66, 74, 95, 103, 115, 134, 141, 153, 163, 183, 191, 207, 217, 230, 250, 256, 279, 298, 317, 339, 354, 372, 384, 392, 435, 448, 460, 479, 514, 538, 550, 575, 614, 628, 640, 648, 656, 658, 674, 684, 715, 741, 754, 772, 819, 834, 887, 907, 939, 942, 982, 999, 1009, 1036, 1051, 1074, 1076, 1079, 1082, 1099, 1116, 1120, 1126, 1145, 1161, 1167, 1182, 1193, 1203, 1213, 1253, 1266, 1286, 1308, 1325, 1337, 1352, 1367, 1368, 1391, 1413, 1419, 1442, 1467, 1475, 1483, 1500, 1509, 1518, 1533, 1543, 1603, 1622, 1685, 1762, 2168, 3004, 3015, 3061, 3102, 3108, 3108, 3125, 3157, 3158, 3430, 3449, 3509, 3526, 3562, 3567, 3594, 3728
Zero-point energy: 199.7 kcal/mol
Entropy at 298.15 K (vibrations below 60 cm^-1 counted as 60): 672.2 J/(mol K)
Rotational constants (GHz): 0.352, 0.197, 0.173